# Computed conformers (gas phase, atoms numbered as in the SMILES, hydrogens last, machine-learned potential, ±0.004 eV)

## C=C[C@@H]1C[C@@H]1/C=C/CO

| conformer | shape | ΔE (eV) |
| --- | --- | --- |
| 1 | C1-C2-C3-C4 -21°; C4-C5-C6-C7 145°; C6-C7-C8-O9 118°; C7-C8-O9-H21 -53° | 0.000 |
| 2 | C1-C2-C3-C4 -146°; C4-C5-C6-C7 21°; C6-C7-C8-O9 -120°; C7-C8-O9-H21 54° | 0.008 |
| 3 | C1-C2-C3-C4 -146°; C4-C5-C6-C7 21°; C6-C7-C8-O9 118°; C7-C8-O9-H21 -58° | 0.009 |
| 4 | C1-C2-C3-C4 -6°; C4-C5-C6-C7 13°; C6-C7-C8-O9 114°; C7-C8-O9-H21 -49° | 0.037 |

## C=C[C@@H]1C[C@@H]1/C=C\CO

| conformer | shape | ΔE (eV) |
| --- | --- | --- |
| 1 | C1-C2-C3-C4 -153°; C4-C5-C6-C7 -142°; C6-C7-C8-O9 116°; C7-C8-O9-H21 -69° | 0.000 |
| 2 | C1-C2-C3-C4 -155°; C4-C5-C6-C7 -157°; C6-C7-C8-O9 15°; C7-C8-O9-H21 56° | 0.077 |
| 3 | C1-C2-C3-C4 -150°; C4-C5-C6-C7 -147°; C6-C7-C8-O9 -123°; C7-C8-O9-H21 54° | 0.084 |
| 4 | C1-C2-C3-C4 -147°; C4-C5-C6-C7 57°; C6-C7-C8-O9 -125°; C7-C8-O9-H21 57° | 0.086 |
| 5 | C1-C2-C3-C4 -148°; C4-C5-C6-C7 -146°; C6-C7-C8-O9 -130°; C7-C8-O9-H21 -173° | 0.118 |

## C=C[C@@H]1C[C@H]1/C=C/CO

| conformer | shape | ΔE (eV) |
| --- | --- | --- |
| 1 | C1-C2-C3-C4 -18°; C4-C5-C6-C7 90°; C6-C7-C8-O9 120°; C7-C8-O9-H21 -55° | 0.000 |
| 2 | C1-C2-C3-C4 91°; C4-C5-C6-C7 91°; C6-C7-C8-O9 -121°; C7-C8-O9-H21 55° | 0.008 |
| 3 | C1-C2-C3-C4 90°; C4-C5-C6-C7 33°; C6-C7-C8-O9 121°; C7-C8-O9-H21 -54° | 0.021 |
| 4 | C1-C2-C3-C4 -15°; C4-C5-C6-C7 -12°; C6-C7-C8-O9 124°; C7-C8-O9-H21 171° | 0.039 |
| 5 | C1-C2-C3-C4 -14°; C4-C5-C6-C7 21°; C6-C7-C8-O9 125°; C7-C8-O9-H21 170° | 0.053 |

## NS(=O)(=O)c1cccc(OC(=O)c2cncc(S(N)(=O)=O)c2)c1

| conformer | shape | ΔE (eV) |
| --- | --- | --- |
| 1 | H24-N1-S2-O3 123°; N1-S2-C5-C6 84°; C8-C9-O10-C11 -124°; C9-O10-C11-O12 2°; O10-C11-C13-C14 -179° | 0.000 |
| 2 | H24-N1-S2-O3 134°; N1-S2-C5-C6 -91°; C8-C9-O10-C11 124°; C9-O10-C11-O12 -1°; O10-C11-C13-C14 -4° | 0.006 |
| 3 | H24-N1-S2-O3 0°; N1-S2-C5-C6 91°; C8-C9-O10-C11 -123°; C9-O10-C11-O12 1°; O10-C11-C13-C14 -177° | 0.012 |
| 4 | H24-N1-S2-O3 4°; N1-S2-C5-C6 92°; C8-C9-O10-C11 60°; C9-O10-C11-O12 1°; O10-C11-C13-C14 1° | 0.013 |
| 5 | H24-N1-S2-O3 128°; N1-S2-C5-C6 84°; C8-C9-O10-C11 59°; C9-O10-C11-O12 -1°; O10-C11-C13-C14 -1° | 0.014 |

## CC(C)(C)[C@@]12CCS[C@@H]1O[C@H](CNc1ncns1)CC2

| conformer | shape | ΔE (eV) |
| --- | --- | --- |
| 1 | C1-C2-C5-C6 69°; O10-C11-C12-N13 -70°; C11-C12-N13-C14 -178°; C12-N13-C14-N15 12° | 0.000 |
| 2 | C1-C2-C5-C6 -169°; O10-C11-C12-N13 56°; C11-C12-N13-C14 77°; C12-N13-C14-N15 16° | 0.007 |
| 3 | C1-C2-C5-C6 -50°; O10-C11-C12-N13 55°; C11-C12-N13-C14 74°; C12-N13-C14-N15 17° | 0.008 |
| 4 | C1-C2-C5-C6 -37°; O10-C11-C12-N13 54°; C11-C12-N13-C14 172°; C12-N13-C14-N15 -15°; C2 on C5 equatorial; C6 on C5 axial; S8 on C9 equatorial; C12 on C11 equatorial | 0.009 |
| 5 | C1-C2-C5-C6 -170°; O10-C11-C12-N13 51°; C11-C12-N13-C14 168°; C12-N13-C14-N15 -15° | 0.024 |

## CC(C)(C)[C@@]12CCS[C@H]1O[C@@H](CNc1ncns1)CC2

| conformer | shape | ΔE (eV) |
| --- | --- | --- |
| 1 | C1-C2-C5-C6 -26°; O10-C11-C12-N13 59°; C11-C12-N13-C14 97°; C12-N13-C14-N15 13°; C2 on C5 axial; C6 on C5 equatorial; S8 on C9 equatorial; C12 on C11 equatorial | 0.000 |
| 2 | C1-C2-C5-C6 90°; O10-C11-C12-N13 56°; C11-C12-N13-C14 159°; C12-N13-C14-N15 -13°; C2 on C5 axial; C6 on C5 equatorial; S8 on C9 equatorial; C12 on C11 equatorial | 0.039 |
| 3 | C1-C2-C5-C6 -148°; O10-C11-C12-N13 -57°; C11-C12-N13-C14 -172°; C12-N13-C14-N15 -166°; C2 on C5 axial; C6 on C5 equatorial; S8 on C9 equatorial; C12 on C11 equatorial | 0.048 |
| 4 | C1-C2-C5-C6 -148°; O10-C11-C12-N13 57°; C11-C12-N13-C14 166°; C12-N13-C14-N15 166°; C2 on C5 axial; C6 on C5 equatorial; S8 on C9 equatorial; C12 on C11 equatorial | 0.058 |